Geometry (computed, gas phase, Å, at the energy minimum)

CN(/C=C\c1ccncc1)CO, C9H12N2O

24
CN(/C=C\c1ccncc1)CO
N 0.02 1.59 0.97
H -0.75 0.67 2.63
C 0.09 -1.45 0.01
H -2.48 2.25 0.57
H -0.09 3.64 1.01
H 0.33 1.44 -1.13
N 0.66 -2.69 -2.46
C -0.18 -1.66 -2.37
C -0.35 0.45 1.65
O -1.85 2.94 0.36
C 0.87 1.56 -0.20
H 1.88 -3.96 -1.40
C -0.23 -0.85 1.31
H -1.21 -0.21 -1.17
C 0.95 -2.55 -0.08
C 1.21 -3.12 -1.31
H -1.03 2.79 2.26
C -0.50 -1.02 -1.18
C -0.72 2.78 1.21
H -0.43 -1.56 2.12
H -0.63 -1.33 -3.29
H 1.42 2.50 -0.24
H 1.43 -2.94 0.81
H 1.58 0.74 -0.11

Rotational constants (GHz): 2.132, 0.506, 0.459

CN(/C=C\c1ccncc1)COC(F)(F)F, C10H11F3N2O

27
CN(/C=C\c1ccncc1)COC(F)(F)F
C -2.03 3.34 -0.78
C -0.93 -1.34 -0.68
C -0.92 1.42 0.77
N 0.52 -1.37 -0.70
H -1.28 -0.55 -1.35
H 1.73 1.74 -1.21
C 1.76 -2.18 1.90
H 2.32 -0.48 -1.12
H 0.63 -3.42 -0.83
C -0.30 1.71 -0.44
O 1.09 -2.95 1.04
F 1.90 -2.83 3.04
C -0.88 2.71 -1.22
H -2.56 1.89 2.07
H 2.19 -2.56 -0.67
H -2.50 4.11 -1.39
C -2.07 2.11 1.12
C 1.15 -2.58 -0.37
F 1.13 -1.03 2.17
F 2.98 -1.85 1.46
N -2.65 3.05 0.37
C 1.30 -0.24 -0.87
C 0.96 1.06 -0.86
H -1.34 -1.15 0.32
H -0.49 0.70 1.45
H -1.30 -2.30 -1.04
H -0.43 2.99 -2.17

Rotational constants (GHz): 1.122, 0.279, 0.260

CN(/C=C/c1ccncc1)CP(C)C, C11H17N2P

31
CN(/C=C/c1ccncc1)CP(C)C
C -1.51 -0.29 -2.65
C -1.94 -2.52 -1.98
C -1.16 -1.37 -1.83
H 2.68 2.92 3.28
H -1.04 0.64 1.62
H -0.94 0.64 -2.63
H 1.44 -1.83 1.64
H -1.73 -3.40 -1.39
H 1.09 3.27 3.95
H 2.37 -2.14 0.16
N -3.33 -1.50 -3.66
H 0.28 0.72 -0.87
C -2.99 -2.54 -2.89
H -3.59 -3.43 -3.01
H 3.02 1.14 1.22
C 1.61 2.91 3.07
H 1.65 1.89 0.39
H 1.41 3.60 2.24
C -2.58 -0.40 -3.52
H 3.08 -1.19 1.47
C -0.63 1.54 2.08
P 1.07 1.20 2.68
C 2.16 -1.40 0.94
C 0.59 -0.25 -0.50
H -0.65 2.35 1.35
H 0.20 -2.32 -0.44
C 1.94 1.06 1.04
C -0.06 -1.36 -0.88
H -1.26 1.80 2.93
N 1.68 -0.18 0.33
H -2.85 0.44 -4.15

Rotational constants (GHz): 1.369, 0.243, 0.226

CN(/C=C\c1ccncc1)CP(C)C, C11H17N2P

31
CN(/C=C\c1ccncc1)CP(C)C
C 2.21 0.76 -0.45
H -0.20 -0.90 -1.74
H -1.87 0.12 2.81
H 1.19 -1.10 -0.02
H -4.04 -2.16 2.09
H -0.69 2.19 0.82
C 3.08 -1.43 -0.98
H -4.20 -0.41 1.88
C 4.36 0.38 -1.47
H 0.27 0.72 -2.27
H -0.32 -0.47 2.17
H 5.28 0.76 -1.88
C -2.23 0.35 -0.06
H -1.39 0.16 -2.52
H 1.62 2.51 0.68
C -3.91 -1.34 1.39
C -0.13 1.54 0.16
N 4.21 -0.95 -1.49
H -4.58 -1.51 0.54
H 3.59 2.32 -0.98
H -2.95 0.27 -0.88
H 2.97 -2.50 -0.97
H -2.58 1.12 0.63
C 3.41 1.26 -0.97
N -0.95 0.74 -0.59
C 2.07 -0.63 -0.45
C 1.22 1.66 0.14
P -2.17 -1.29 0.82
C -1.36 -0.74 2.37
C -0.54 0.14 -1.84
H -1.36 -1.56 3.08

Rotational constants (GHz): 1.349, 0.296, 0.280